Calculated electron affinities of radicals (isolated molecules, 298.15 K, machine-learned potential, ±2 kJ/mol)

radical	anion	electron affinity (kJ/mol)
C=CC1[CH]C(=O)N(O)C1	C=CC1[CH-]C(=O)N(O)C1	203.9
C=CC1CC(=O)N([O])C1	C=CC1CC(=O)N([O-])C1	161.1